**Reaction enthalpies from bond strengths (computed, isolated molecules, 298.15 K, bond dissociation enthalpies in kJ/mol, from a machine-learned potential, ±3 kJ/mol)**

CC(=O)OCC#CCCc1ccccc1 + Br → BrCC#CCCc1ccccc1 + CC(=O)O
Broken: C-O in CC(=O)OCC#CCCc1ccccc1 320.3, Br-H in Br 364.7
Formed: C-Br in BrCC#CCCc1ccccc1 241.3, O-H in CC(=O)O 457.3
ΔH = 685.0 - 698.6 = -13.6 kJ/mol